Geometry and vibrations, calculated (gas phase, Å, at the energy minimum)

C#C[C@@]1(O)CCC[C@H]2OCSC[C@@]21C(N)=O, C11H15NO3S:

Frequencies (harmonic, cm-1): 46, 96, 124, 146, 157, 166, 180, 194, 221, 274, 281, 299, 324, 340, 354, 382, 394, 398, 435, 453, 477, 529, 558, 563, 583, 637, 642, 655, 659, 694, 734, 762, 784, 830, 856, 894, 904, 910, 963, 993, 1016, 1040, 1064, 1070, 1101, 1119, 1138, 1148, 1160, 1179, 1216, 1235, 1261, 1279, 1290, 1299, 1341, 1348, 1352, 1364, 1389, 1394, 1415, 1428, 1473, 1482, 1492, 1497, 1511, 1623, 1746, 2166, 3020, 3029, 3053, 3057, 3059, 3066, 3095, 3106, 3114, 3128, 3136, 3460, 3557, 3704, 3834
Zero-point energy: 6.878 eV
Entropy at 298.15 K (vibrations below 60 cm^-1 counted as 60): 501.8 J/(mol K)
Rotational constants (GHz): 0.694, 0.481, 0.419

31
C11H15NO3S
H -0.7344 2.9352 -0.1893
O -0.8903 2.0226 0.0645
H 0.8789 -2.5073 0.5864
H 2.1489 -2.7536 -0.5834
O 2.2156 -0.4182 -1.3383
C -0.1804 -1.2055 2.8552
C 0.0270 1.2154 -0.6983
C 1.4419 -0.8726 -0.5136
H 2.1449 1.0386 1.1632
H 0.5745 1.4348 1.8761
H -2.5404 -1.6774 -0.1277
H -1.4658 0.1142 1.1650
C 1.1817 0.6297 1.4650
C -1.9523 -0.1144 -1.5075
H -0.0172 0.0348 -2.4882
C 1.9371 2.9382 -1.3952
S 1.5114 -0.5861 2.7625
C 1.1432 2.0824 -1.0933
C -1.6263 -1.2173 -0.5034
H -0.9797 1.5048 -2.5622
H -1.0346 -2.0006 -0.9782
H -0.1877 -2.0277 3.5653
H 2.6793 3.6443 -1.6748
C -0.8569 -0.6513 0.6737
C 0.4564 0.0425 0.2403
N 1.4092 -2.1880 -0.2065
H -0.8426 -0.4075 3.2029
O -0.6409 -1.7020 1.6197
H -2.4226 -0.5478 -2.3899
C -0.7078 0.6628 -1.9248
H -2.6699 0.5771 -1.0653

C#CC1(O)CCCCC1, C8H12O:

Frequencies (harmonic, cm-1): 111, 138, 197, 249, 265, 326, 329, 381, 431, 455, 522, 559, 614, 644, 667, 686, 798, 842, 867, 923, 957, 967, 994, 1056, 1079, 1102, 1110, 1163, 1184, 1209, 1289, 1295, 1305, 1349, 1366, 1378, 1386, 1390, 1408, 1483, 1491, 1494, 1499, 1511, 2162, 3021, 3033, 3035, 3036, 3044, 3080, 3081, 3086, 3091, 3105, 3460, 3824
Zero-point energy: 4.992 eV
Entropy at 298.15 K (vibrations below 60 cm^-1 counted as 60): 377.4 J/(mol K)
Rotational constants (GHz): 2.236, 1.409, 1.319

21
C8H12O
H 1.6395 -1.1847 -1.4508
H 2.0503 1.2412 -1.2128
O -0.0914 -0.3951 2.4773
C 1.0939 0.8201 -0.9015
C -2.2158 1.7192 0.8109
H 1.9002 -0.0897 0.8841
H -1.4254 -1.7396 0.6966
H -0.6604 -2.0657 -1.6619
H 0.7852 -0.3139 -2.7141
H -1.3229 -0.4574 -1.4306
C -0.2056 -0.0282 1.1044
C -0.4813 -1.3238 0.3466
C 1.0999 0.6002 0.6074
H -3.0126 2.4133 0.7059
C -1.3196 0.9216 0.9343
H 1.2702 1.5387 1.1388
H -0.0685 0.4118 2.9979
H 0.3119 -2.0215 0.6254
C -0.4894 -1.1117 -1.1626
C 0.8181 -0.4866 -1.6378
H 0.3238 1.5518 -1.1575

C#C[C@@]1(O)CCN[C@@H]2N[C@@](CN)(OC(F)(F)F)[C@@]21F, C10H13F4N3O2:

Frequencies (harmonic, cm-1): 50, 61, 77, 102, 119, 145, 148, 160, 190, 209, 220, 233, 242, 290, 292, 314, 343, 358, 376, 419, 447, 456, 477, 528, 538, 553, 573, 596, 616, 625, 632, 644, 658, 672, 709, 732, 769, 834, 845, 862, 892, 912, 956, 976, 990, 1013, 1039, 1060, 1077, 1092, 1120, 1139, 1152, 1164, 1176, 1182, 1216, 1237, 1257, 1263, 1288, 1294, 1312, 1324, 1345, 1353, 1355, 1394, 1414, 1442, 1461, 1468, 1486, 1513, 1522, 1666, 2184, 2992, 3004, 3059, 3078, 3110, 3134, 3148, 3463, 3540, 3540, 3590, 3626, 3634
Zero-point energy: 6.618 eV
Entropy at 298.15 K (vibrations below 60 cm^-1 counted as 60): 551.9 J/(mol K)
Rotational constants (GHz): 0.625, 0.311, 0.300

32
C10H13F4N3O2
H 1.7586 2.4483 1.2591
O -0.8241 -1.9770 0.9089
H -1.5616 0.1063 -1.6325
N 2.5191 -0.0270 -0.8011
F -2.1367 -0.6018 2.0939
C -0.6625 2.3112 0.3229
H 3.3105 -0.6032 -1.0536
H 0.5493 -2.4488 -1.1108
N -2.2567 -1.8639 -1.6390
C 1.8068 2.0994 0.2298
N 0.5120 -1.4562 -0.9342
C -0.5880 -0.9808 -0.1385
C 0.4468 1.4942 -0.1739
C 0.3890 0.0881 0.4480
O 0.3360 1.4309 -1.5825
H 3.8188 1.5494 -0.3770
F 0.3840 0.2168 1.8085
H -2.7327 -1.6152 -2.4926
H -2.3704 3.5613 1.1310
C -1.5692 2.9745 0.7555
H 1.9364 -1.4333 0.6976
H 1.9539 2.9625 -0.4163
F -2.9974 -2.3577 1.2160
C 1.5168 -0.8037 -0.0957
F -1.6052 -2.5539 2.8384
H -2.8925 -2.4176 -1.0842
C 2.9486 1.0776 0.0722
C -1.8639 -1.8564 1.7430
H 1.0810 0.8772 -1.8688
H -2.6091 -0.2434 -0.2631
H 3.2469 0.7044 1.0587
C -1.8447 -0.6623 -0.9196

C#C[C@@]1(O)CCN[C@@H]2N[C@@](CN)(OC(F)(F)F)[C@]21F, C10H13F4N3O2:

Frequencies (harmonic, cm-1): 49, 63, 79, 103, 124, 132, 135, 169, 200, 226, 236, 265, 285, 295, 329, 344, 354, 362, 406, 420, 452, 476, 480, 491, 529, 546, 563, 601, 609, 626, 645, 652, 665, 671, 691, 721, 791, 818, 860, 870, 906, 930, 941, 977, 1015, 1020, 1023, 1052, 1063, 1064, 1110, 1117, 1160, 1179, 1182, 1200, 1217, 1233, 1261, 1278, 1279, 1292, 1318, 1330, 1350, 1370, 1383, 1396, 1414, 1433, 1452, 1485, 1492, 1500, 1514, 1663, 2170, 3051, 3053, 3058, 3072, 3115, 3132, 3152, 3460, 3499, 3518, 3571, 3602, 3663
Zero-point energy: 6.636 eV
Entropy at 298.15 K (vibrations below 60 cm^-1 counted as 60): 546.1 J/(mol K)
Rotational constants (GHz): 0.615, 0.311, 0.304

32
C10H13F4N3O2
C -2.2874 -1.3809 -0.5675
C -1.8417 0.3208 1.1704
F 2.7185 1.8115 2.0119
O -1.0100 -1.8927 1.4229
H 3.3208 0.0983 0.3132
C -2.3700 1.2578 1.7135
N -1.1807 -0.0743 -2.5075
H -3.0643 -0.9903 -2.5430
H -0.7150 -0.9000 -2.8701
C -0.0783 -0.5239 -0.3494
C 2.4257 -0.5266 0.2848
H 2.2471 -0.5257 2.3261
N 2.0964 -1.1695 1.5606
C -0.3775 0.4728 -1.4548
H -0.9051 1.3352 -1.0415
H 2.5727 -1.2912 -0.4710
C 1.2204 0.2760 -0.1400
F 0.3238 -1.7160 -0.9386
C -1.2810 -0.8636 0.4991
H -0.0850 -1.7902 1.6947
H -3.2630 -1.4843 -0.0937
O 0.9014 1.3195 0.8195
H 2.7062 -1.9600 1.7160
H -2.8116 2.0872 2.2077
F 1.2257 3.3010 1.6117
C -2.4326 -0.4771 -1.8213
F 2.5346 2.6272 0.0345
H -2.9467 0.4431 -1.5386
C 1.8260 2.2398 1.1048
H -1.9446 -2.3725 -0.8557
H 1.3923 1.6420 -1.7601
N 1.0827 0.7064 -1.5386